## Reaction energies (calculated, gas phase, 298.15 K, ±1.8 to 4 kJ/mol)

| reaction | type | heat of reaction (kJ/mol) | Gibbs energy of reaction (kJ/mol) |
| --- | --- | --- | --- |
| CC=C=Cc1ccc(C(F)(F)F)cc1 + Cl → CC(Cl)C=Cc1ccc(C(F)(F)F)cc1 | addition of hydrogen chloride to the C=C bond | -105 | -58 |
| CC=C=Cc1ccc(C(F)(F)F)cc1 + ClCl → CC=C=Cc1ccc(C(F)(F)F)c(Cl)c1 + Cl | chlorination of the aromatic ring | -110 | -106 |
| CC=C=Cc1ccc(C(F)(F)F)cc1 + [H][H] → CCC=Cc1ccc(C(F)(F)F)cc1 | hydrogenation of the C=C bond | -162 | -125 |
| CC=C=Cc1ccc(C(F)(F)F)cc1 + C=CC=C → CC1CC=CCC1=Cc1ccc(C(F)(F)F)cc1 | Diels-Alder reaction with 1,3-butadiene | -206 | -140 |
| CC=C=Cc1ccc(Cl)cc1 + O[N+](=O)[O-] → CC=C=Cc1ccc(Cl)cc1[N+](=O)[O-] + O | nitration of the aromatic ring with nitric acid | -107 | -100 |
| CC=C=Cc1ccc(Cl)cc1 + C=CC=C → CC=C1CC=CCC1c1ccc(Cl)cc1 | Diels-Alder reaction with 1,3-butadiene | -198 | -134 |
| CC=C=Cc1ccc(Cl)cc1 + BrBr → CC=C(Br)C(Br)c1ccc(Cl)cc1 | addition of bromine to the C=C bond | -145 | -95 |
| CC=C=Cc1ccc(Cl)cc1 + [H][H] → CCC=Cc1ccc(Cl)cc1 | hydrogenation of the C=C bond | -162 | -125 |
| CC=C=Cc1ccco1 + ClCl → ClCC=C=Cc1ccco1 + Cl | chlorination of a saturated carbon | -115 | -113 |
| CC=C=Cc1ccco1 + Br → CC=C(Br)Cc1ccco1 | addition of hydrogen bromide to the C=C bond | -110 | -64 |
| CC=C=Cc1ccco1 + O → CC=C(O)Cc1ccco1 | addition of water to the C=C bond | -100 | -52 |
| CC=C=Cc1ccco1 + C=CC=C → CC=C1CC=CCC1c1ccco1 | Diels-Alder reaction with 1,3-butadiene | -204 | -141 |
| CC=C=Cc1ccncc1 + ClCl → CC=C=Cc1ccncc1Cl + Cl | chlorination of the aromatic ring | -119 | -117 |
| CC=C=Cc1ccncc1 + Br → CC(Br)C=Cc1ccncc1 | addition of hydrogen bromide to the C=C bond | -115 | -68 |
| CC=C=Cc1ccncc1 + BrBr → CC(Br)C(Br)=Cc1ccncc1 | addition of bromine to the C=C bond | -152 | -100 |
| CC=C=Cc1ccncc1 + [H][H] → CC=CCc1ccncc1 | hydrogenation of the C=C bond | -154 | -117 |
| CCC=C=CCl + O → CCC=CC(O)Cl | addition of water to the C=C bond | -105 | -57 |
| CCC=C=CCl + C=CC=C → CCC=C1CC=CCC1Cl | Diels-Alder reaction with 1,3-butadiene | -228 | -165 |
| CCC=C=CCl + C=CC=C → CCC1CC=CCC1=CCl | Diels-Alder reaction with 1,3-butadiene | -225 | -160 |
| CCC=C=CCl + [H][H] → CCCC=CCl | hydrogenation of the C=C bond | -174 | -136 |
| CCC=C=CSC + [H][H] → CCC=CCSC | hydrogenation of the C=C bond | -162 | -125 |
| CCC=C=CSC + ClCl → CSC=C=CCCCl + Cl | chlorination of a saturated carbon | -119 | -115 |
| CCC=C=CSC + ClCl → CSC=C=CC(C)Cl + Cl | chlorination of a saturated carbon | -129 | -125 |
| CCC=C=CSC + Br → CCCC(Br)=CSC | addition of hydrogen bromide to the C=C bond | -114 | -68 |
| CCC=C=C[SiH3] + Cl → CCC=C(Cl)C[SiH3] | addition of hydrogen chloride to the C=C bond | -102 | -56 |
| CCC=C=C[SiH3] + C=CC=C → CCC=C1CC=CCC1[SiH3] | Diels-Alder reaction with 1,3-butadiene | -191 | -129 |
| CCC=C=C[SiH3] + BrBr → CCC(Br)C(Br)=C[SiH3] | addition of bromine to the C=C bond | -156 | -104 |
| CCC=C=Cc1ccc(C)cc1 + BrBr → CCC=C(Br)C(Br)c1ccc(C)cc1 | addition of bromine to the C=C bond | -143 | -93 |
| CCC=C=Cc1ccc(C)cc1 + ClCl → CCC=C=Cc1ccc(C)cc1Cl + Cl | chlorination of the aromatic ring | -122 | -119 |
| CCC=C=Cc1ccc(C)cc1 + O[N+](=O)[O-] → CCC=C=Cc1ccc(C)cc1[N+](=O)[O-] + O | nitration of the aromatic ring with nitric acid | -114 | -107 |
| CCC=C=Cc1ccc(C)cc1 + Cl → CCCC(Cl)=Cc1ccc(C)cc1 | addition of hydrogen chloride to the C=C bond | -102 | -55 |